# Enthalpies of homolysis (calculated, isolated molecules, 298.15 K, ±0.02 eV)

## CC(=O)COC(=O)NCS(C)(=O)=O

bond: radicals formed, enthalpy of homolysis (eV)
- C-C: [CH3] + CS(=O)(=O)CNC(=O)OC[C]=O, 3.762
- C-C: C[C]=O + [CH2]OC(=O)NCS(C)(=O)=O, 3.643
- C-O: [CH2]C(C)=O + CS(=O)(=O)CNC([O])=O, 3.730
- C-O: CC(=O)C[O] + CS(=O)(=O)CN[C]=O, 4.426
- C-N: CC(=O)CO[C]=O + CS(=O)(=O)C[NH], 4.612
- C-N: CC(=O)COC([NH])=O + [CH2]S(C)(=O)=O, 4.400
- C-S: [CH2]NC(=O)OCC(C)=O + C[S](=O)=O, 2.957
- C-S: CC(=O)COC(=O)NC[S](=O)=O + [CH3], 3.207
- C-H: [CH2]C(=O)COC(=O)NCS(C)(=O)=O + [H], 4.196
- C-H: CC(=O)[CH]OC(=O)NCS(C)(=O)=O + [H], 4.000
- N-H: CC(=O)COC(=O)[N]CS(C)(=O)=O + [H], 4.880
- C-H: CC(=O)COC(=O)N[CH]S(C)(=O)=O + [H], 4.137
- C-H: [CH2]S(=O)(=O)CNC(=O)OCC(C)=O + [H], 4.551

## CC(=O)NCNC(=O)OCC#N

- C-C: [CH3] + N#CCOC(=O)NCN[C]=O, 3.922
- C-N: C[C]=O + N#CCOC(=O)NC[NH], 4.310
- C-N: CC([NH])=O + [CH2]NC(=O)OCC#N, 4.102
- C-N: [CH2]NC(C)=O + N#CCOC([NH])=O, 4.158
- C-N: CC(=O)NC[NH] + N#CCO[C]=O, 4.638
- C-O: CC(=O)NCN[C]=O + N#CC[O], 4.385
- C-O: CC(=O)NCNC([O])=O + [CH2]C#N, 3.379
- C-C: [CH2]OC(=O)NCNC(C)=O + [C]#N, 4.980
- C-H: [CH2]C(=O)NCNC(=O)OCC#N + [H], 4.269
- N-H: CC(=O)[N]CNC(=O)OCC#N + [H], 4.780
- C-H: CC(=O)N[CH]NC(=O)OCC#N + [H], 4.087
- N-H: CC(=O)NC[N]C(=O)OCC#N + [H], 4.830
- C-H: CC(=O)NCNC(=O)O[CH]C#N + [H], 3.926